Interaction energies (computed, gas phase, molecules kept rigid in the shapes that they have in contact, zero with the same shapes far apart, machine-learned potential, ±0.4 kJ/mol)

O=C(S)CBr and OC=O, O···H

| distance (Å) | interaction energy (kJ/mol) |
| --- | --- |
| 1.36 | -13 |
| 1.56 | -45 |
| 1.76 | -51 |
| 1.96 | -48 |
| 2.16 | -41 |
| 2.46 | -31 |
| 2.76 | -22 |
| 3.26 | -13 |
| 3.76 | -8 |
| 4.76 | -3 |
| 5.76 | -2 |
| 7.76 | -1 |

O=C[N+](=O)[O-] and CC, C···C

| distance (Å) | interaction energy (kJ/mol) |
| --- | --- |
| 2.87 | -3 |
| 3.07 | -9 |
| 3.27 | -10 |
| 3.47 | -9 |
| 3.67 | -8 |
| 3.97 | -6 |
| 4.27 | -4 |
| 4.77 | -2 |
| 5.27 | -1 |
| 6.27 | -1 |
| 7.27 | 0 |
| 9.27 | 0 |

CC(=O)CCCl and c1ccoc1, Cl···C

| distance (Å) | interaction energy (kJ/mol) |
| --- | --- |
| 3.44 | -12 |
| 3.64 | -21 |
| 3.84 | -23 |
| 4.04 | -22 |
| 4.24 | -19 |
| 4.54 | -15 |
| 4.84 | -12 |
| 5.34 | -7 |
| 5.84 | -5 |
| 6.84 | -2 |
| 7.84 | -1 |
| 9.84 | 0 |

CCN(C)N=O and CC(=O)O, O···H

| distance (Å) | interaction energy (kJ/mol) |
| --- | --- |
| 1.41 | -12 |
| 1.61 | -35 |
| 1.81 | -40 |
| 2.01 | -38 |
| 2.21 | -33 |
| 2.51 | -25 |
| 2.81 | -18 |
| 3.31 | -11 |
| 3.81 | -7 |
| 4.81 | -3 |
| 5.81 | -2 |
| 7.81 | -1 |

FC(F)CCl and CS, C···S

| distance (Å) | interaction energy (kJ/mol) |
| --- | --- |
| 3.23 | -6 |
| 3.43 | -12 |
| 3.63 | -13 |
| 3.83 | -12 |
| 4.03 | -11 |
| 4.33 | -8 |
| 4.63 | -6 |
| 5.13 | -4 |
| 5.63 | -2 |
| 6.63 | -1 |
| 7.63 | -1 |
| 9.63 | 0 |

CCC(N)=O and FC(F)F, O···C

| distance (Å) | interaction energy (kJ/mol) |
| --- | --- |
| 2.72 | -11 |
| 2.92 | -25 |
| 3.12 | -28 |
| 3.32 | -26 |
| 3.52 | -23 |
| 3.82 | -18 |
| 4.12 | -13 |
| 4.62 | -9 |
| 5.12 | -6 |
| 6.12 | -3 |
| 7.12 | -2 |
| 9.12 | -1 |